## Calculated enthalpies of isomers of C9H11ClO (gas phase, 298.15 K, from a machine-learned potential, ±0.2 kcal/mol)

isomer,ΔH relative to the lowest isomer listed (kcal/mol)
C=C/C=C(\CCl)C(=O)C(=C)C,0.0
C=C/C=C(/CCl)C(=O)C(=C)C,0.6